Calculated tautomers (gas phase, 298.15 K, ±2 kJ/mol)

| tautomer A | tautomer B | ΔH (A to B) (kJ/mol) | ΔG (A to B) (kJ/mol) | B at equilibrium (%) |
| --- | --- | --- | --- | --- |
| O=C(O)CCc1cccc(C(=O)O)c1 | O=C(O)c1cccc(CC=C(O)O)c1 | 109 | 106 | <1 |
| O=C(O)CCc1cccc(CO)c1 | OCc1cccc(CC=C(O)O)c1 | 106 | 105 | <1 |
| O=C(O)CCc1cccc(O)c1 | O=C1C=C(CC=C(O)O)C=CC1 | 176 | 170 | <1 |
| O=C(O)CCc1cccc(O)c1 | O=C1C=CCC(=CC=C(O)O)C1 | 179 | 174 | <1 |
| O=C(O)CCc1cccc(O)c1 | O=C(O)CCC1=CC(=O)CC=C1 | 73 | 68 | <1 |
| O=C(O)CCc1cccc(O)c1 | O=C(O)CC=C1C=CCC(=O)C1 | 92 | 87 | <1 |